**Dissociation curves, computed (isolated molecules, molecules kept rigid in the shapes that they have in contact, zero with the same shapes far apart, from a machine-learned potential, ±0.4 kJ/mol)**

**COCN and benzene (c1ccccc1), C···C**

distance (Å): interaction energy (kJ/mol)
3.32: -5.9
3.52: -12.4
3.72: -13.9
3.92: -13.2
4.12: -11.6
4.42: -9.0
4.72: -6.8
5.22: -4.2
5.72: -2.7
6.72: -1.3
7.72: -0.7
9.72: -0.3

**pyrrole (c1cc[nH]c1) and hydrogen ([H][H]), C···H**

2.49: -2.2
2.69: -4.7
2.89: -5.3
3.09: -5.0
3.29: -4.4
3.59: -3.3
3.89: -2.4
4.39: -1.4
4.89: -0.9
5.89: -0.3
6.89: -0.1
8.89: 0.0

**methylphosphine (CP) and nitrogen (N#N), P···N**

3.53: -1.2
3.73: -2.8
3.93: -3.2
4.13: -3.0
4.33: -2.6
4.63: -1.9
4.93: -1.4
5.43: -0.8
5.93: -0.5
6.93: -0.2
7.93: -0.1
9.93: 0.0

**CCCOC and thiophene (c1ccsc1), C···S**

3.57: -6.2
3.77: -12.2
3.97: -13.6
4.17: -12.8
4.37: -11.3
4.67: -8.7
4.97: -6.5
5.47: -3.9
5.97: -2.4
6.97: -1.0
7.97: -0.5
9.97: -0.2

**NC=S and acetamide (CC(N)=O), H···O**

1.44: -18.4
1.64: -40.3
1.84: -45.2
2.04: -42.7
2.24: -37.7
2.54: -29.4
2.84: -22.5
3.34: -14.4
3.84: -9.5
4.84: -4.7
5.84: -2.6
7.84: -1.2

**C#CC(F)(F)F and acetone (CC(C)=O), H···O**

1.69: -9.1
1.89: -19.2
2.09: -21.4
2.29: -20.2
2.49: -17.8
2.79: -13.9
3.09: -10.7
3.59: -7.0
4.09: -4.8
5.09: -2.5
6.09: -1.5
8.09: -0.7